Calculated vibrations of COc1ccc(CC(=O)C[C@@H](O)[C@@H]2CO2)cc1, C13H16O4 (isolated molecules, harmonic)

Frequencies (harmonic, cm-1): 18, 22, 31, 62, 81, 94, 108, 131, 160, 216, 238, 256, 302, 315, 339, 360, 384, 414, 424, 488, 502, 520, 529, 568, 605, 617, 646, 730, 760, 821, 834, 842, 851, 860, 883, 915, 948, 949, 962, 981, 1031, 1055, 1080, 1085, 1094, 1122, 1133, 1154, 1162, 1178, 1183, 1197, 1213, 1217, 1222, 1235, 1273, 1282, 1288, 1305, 1338, 1347, 1362, 1387, 1409, 1442, 1455, 1479, 1480, 1497, 1507, 1517, 1540, 1554, 1630, 1664, 1751, 3009, 3022, 3026, 3057, 3084, 3091, 3118, 3122, 3135, 3160, 3173, 3180, 3208, 3215, 3222, 3767
Zero-point energy: 713.1 kJ/mol
Entropy at 298.15 K (vibrations below 60 cm^-1 counted as 60): 547.7 J/(mol K)
Rotational constants (GHz): 0.704, 0.231, 0.193